Tautomers (calculated, gas phase, 298.15 K, ±1.9 to 4 kJ/mol):

tautomer A: tautomer B, ΔH (A to B) (kJ/mol), ΔG (A to B) (kJ/mol), B at equilibrium (%)
C=Cc1cc(C)nc(C(=O)OC)c1: C=CC1=CC(=C)NC(C(=O)OC)=C1, 71.4, 74.2, <1
CC(=O)OCNC(=O)NCC=O: C=C(O)OCN=C(O)NC=CO, 195.6, 199.5, <1
CC(=O)OCNC(=O)NCC=O: CC(=O)OCN=C(O)NCC=O, 61.4, 58.5, <1
CC(=O)OCNC(=O)NCC=O: C=C(O)OCNC(O)=NC=CO, 190.9, 192.9, <1
CC(=O)OCNC(=O)NCC=O: CC(=O)OCN=C(O)NC=CO, 104.2, 96.3, <1
CP(C)C(Oc1occ(Cl)c1S(=O)(=O)NC(C)(C)C)C(N)=O: CP(C)C(Oc1occ(Cl)c1S(=O)(=O)NC(C)(C)C)=C(N)O, 77.1, 76.5, <1
CP(C)C(Oc1occ(Cl)c1S(=O)(=O)NC(C)(C)C)C(N)=O: CP(C)C(Oc1occ(Cl)c1S(=O)(=O)NC(C)(C)C)C(=N)O, 67.2, 67.2, <1
NC(=O)c1cnc(Br)cn1: N=C(O)c1cnc(Br)cn1, 51.0, 53.3, <1
CSCOC(=O)n1cnnc1NN: CSCOC(=O)n1cn[nH]c1=NN, 22.0, 19.7, <1
CC(C)CC(=O)c1cccc(-c2ccccc2)c1: CC(C)C=C(O)c1cccc(-c2ccccc2)c1, 47.5, 46.4, <1